Computed isomers of C17H24N2O3 (gas phase, 298.15 K, machine-learned potential, ±4 kJ/mol)

| isomer | relative enthalpy (kJ/mol) |
| --- | --- |
| COC(=O)n1cncc1C(=O)[C@@H]1CCC[C@@H]2CCCCC[C@H]21 | 0 |
| CC(=O)N[C@@H]1C[C@@]2(Oc3cccc(CCO)n3)CCCC[C@@H]12 | 29 |
| CC(=O)[C@@]12C[C@@](C=O)([C@H](O)c3cc[nH]c3)CC[C@@H]1CCCN2 | 56 |
| CC(C)[C@@]1(C#N)CC[C@](OC(=O)c2ccno2)(C(C)(C)C)C1 | 132 |
| O=C(NO)c1ccccc1OCN1CCC[C@@H]2CCCC[C@H]21 | 140 |
| OCO/N=C/[C@@H]1CC[C@@H]2CC[C@H]([C@H](O)c3cccnc3)C[C@H]21 | 191 |
| O/N=C\c1nc(/C=C/[C@@]23CCCCC[C@H]2CCOCC3)co1 | 314 |